Computed positions (Å), relaxed molecules. Atoms in no particular order

atom x y z
H1 3.404 0.017 0.745
H2 -1.611 1.993 1.824
H3 1.290 -0.918 -1.933
O4 1.561 -0.298 1.248
C5 -3.242 0.213 -0.375
H6 -2.376 -1.502 0.486
H7 -3.035 -0.340 1.635
H8 4.844 -0.205 -2.268
O9 3.949 -0.547 -2.313
C10 1.078 -0.542 0.159
C11 -0.931 1.610 1.064
H12 1.951 -2.135 -0.867
F13 -3.652 1.443 -0.034
O14 -0.223 -0.388 -0.110
F15 -2.562 0.328 -1.517
H16 0.085 1.879 1.340
F17 -4.343 -0.504 -0.636
B18 3.329 -0.478 -1.106
H19 -1.179 2.076 0.114
O20 3.977 0.036 -0.034
C21 -2.444 -0.442 0.726
C22 -1.047 0.103 0.972
C23 1.852 -1.054 -1.013
H24 -0.675 -0.346 1.892

Bonds of each atom but hydrogen, with their lengths:
O4: C10 1.216
C5: F13 1.341, F15 1.334, F17 1.340, C21 1.509
O9: H8 0.959, B18 1.359
C10: O4 1.216, O14 1.337, C23 1.495
C11: H2 1.089, H16 1.087, H19 1.087, C22 1.514
F13: C5 1.341
O14: C10 1.337, C22 1.446
F15: C5 1.334
F17: C5 1.340
B18: O9 1.359, O20 1.354, C23 1.588
O20: H1 0.967, B18 1.354
C21: C5 1.509, H6 1.089, H7 1.089, C22 1.520
C22: C11 1.514, O14 1.446, C21 1.520, H24 1.089
C23: H3 1.087, C10 1.495, H12 1.095, B18 1.588

Double bond: O4=C10

SMILES: C[C@@H](CC(F)(F)F)OC(=O)CB(O)O

Atoms in the order of the SMILES: C11, C22, C21, C5, F13, F15, F17, O14, C10, O4, C23, B18, O20, O9

---

atom x y z
H1 2.917 2.810 0.217
H2 0.763 2.551 -0.956
C3 -2.280 0.573 0.615
C4 -0.949 -1.421 0.634
H5 -0.892 -0.603 -2.059
H6 2.030 -2.560 -1.778
H7 1.954 -1.741 -3.325
C8 0.799 0.395 -1.177
H9 2.769 -0.158 -1.495
C10 -1.326 -0.234 0.002
H11 0.754 2.594 1.511
C12 1.734 -0.448 -1.634
C13 1.158 1.715 1.032
H14 -1.156 1.082 -1.662
C15 1.154 1.660 -0.477
C16 -2.463 -0.971 2.454
H17 -0.197 -2.051 0.176
C18 -2.846 0.210 1.833
C19 2.444 1.840 0.264
C20 -1.513 -1.789 1.849
H21 0.476 -2.032 -2.412
H22 -2.900 -1.255 3.402
H23 3.126 1.005 0.306
C24 1.524 -1.760 -2.323
H25 0.978 0.786 1.552
H26 -2.577 1.498 0.136
C27 -0.687 0.161 -1.309
H28 -3.582 0.852 2.296
H29 -1.210 -2.711 2.326

Bonds of each atom but hydrogen, with their lengths:
C3: C10 1.392, C18 1.391, H26 1.083
C4: C10 1.397, H17 1.083, C20 1.389
C8: C12 1.339, C15 1.489, C27 1.510
C10: C3 1.392, C4 1.397, C27 1.511
C12: C8 1.339, H9 1.084, C24 1.497
C13: H11 1.079, C15 1.510, C19 1.503, H25 1.080
C15: H2 1.085, C8 1.489, C13 1.510, C19 1.499
C16: C18 1.388, C20 1.392, H22 1.082
C18: C3 1.391, C16 1.388, H28 1.081
C19: H1 1.080, C13 1.503, C15 1.499, H23 1.079
C20: C4 1.389, C16 1.392, H29 1.081
C24: H6 1.092, H7 1.091, C12 1.497, H21 1.086
C27: H5 1.090, C8 1.510, C10 1.511, H14 1.092

Double bond: C8=C12
Aromatic bonds: C3:C10, C3:C18, C4:C10, C4:C20, C16:C18, C16:C20

SMILES: C/C=C(\Cc1ccccc1)C1CC1

Atoms in the order of the SMILES: C24, C12, C8, C27, C10, C3, C18, C16, C20, C4, C15, C13, C19